Conformers, computed (gas phase, atoms numbered as in the SMILES, hydrogens last, machine-learned potential, ±0.004 eV)

C=Cc1cc([Si](C)(C)C)ccc1CN(CSC)[C@@H]1C[C@@H]1OCO

| conformer | shape | relative energy (eV) |
| --- | --- | --- |
| 1 | C1-C2-C3-C4 -35°; C4-C5-Si6-C7 -129°; C11-C12-C13-N14 -60°; C12-C13-N14-C15 -62°; C13-N14-C15-S16 -66° | 0.000 |
| 2 | C1-C2-C3-C4 34°; C4-C5-Si6-C7 128°; C11-C12-C13-N14 114°; C12-C13-N14-C15 -57°; C13-N14-C15-S16 -65° | 0.027 |
| 3 | C1-C2-C3-C4 21°; C4-C5-Si6-C7 -3°; C11-C12-C13-N14 -117°; C12-C13-N14-C15 51°; C13-N14-C15-S16 63° | 0.091 |
| 4 | C1-C2-C3-C4 37°; C4-C5-Si6-C7 11°; C11-C12-C13-N14 123°; C12-C13-N14-C15 -60°; C13-N14-C15-S16 -77° | 0.112 |
| 5 | C1-C2-C3-C4 36°; C4-C5-Si6-C7 -159°; C11-C12-C13-N14 116°; C12-C13-N14-C15 -68°; C13-N14-C15-S16 160° | 0.142 |

C=Cc1cc([Si](C)(C)C)ccc1CN(CSC)[C@@H]1C[C@H]1OCO

| conformer | shape | relative energy (eV) |
| --- | --- | --- |
| 1 | C1-C2-C3-C4 32°; C4-C5-Si6-C7 68°; C11-C12-C13-N14 113°; C12-C13-N14-C15 -65°; C13-N14-C15-S16 155° | 0.000 |
| 2 | C1-C2-C3-C4 -149°; C4-C5-Si6-C7 -3°; C11-C12-C13-N14 100°; C12-C13-N14-C15 -58°; C13-N14-C15-S16 164° | 0.140 |
| 3 | C1-C2-C3-C4 29°; C4-C5-Si6-C7 -180°; C11-C12-C13-N14 -110°; C12-C13-N14-C15 60°; C13-N14-C15-S16 64° | 0.146 |
| 4 | C1-C2-C3-C4 -38°; C4-C5-Si6-C7 173°; C11-C12-C13-N14 35°; C12-C13-N14-C15 68°; C13-N14-C15-S16 65° | 0.272 |

C=Cc1cc2c(F)oc(C#N)c2cn1

| conformer | shape | relative energy (eV) |
| --- | --- | --- |
| 1 | C1-C2-C3-C4 -180° | 0.000 |
| 2 | C1-C2-C3-C4 20° | 0.084 |

C=Cc1cc2c(c(NC(=O)n3nncc3C)c1NN)CCC2

| conformer | shape | relative energy (eV) |
| --- | --- | --- |
| 1 | C1-C2-C3-C4 -40°; C6-C7-N8-C9 -56°; C7-N8-C9-O10 8°; N8-C9-N11-N12 7°; C7-C17-N18-N19 54° | 0.000 |
| 2 | C1-C2-C3-C4 -35°; C6-C7-N8-C9 61°; C7-N8-C9-O10 6°; N8-C9-N11-N12 1°; C7-C17-N18-N19 118° | 0.069 |
| 3 | C1-C2-C3-C4 -31°; C6-C7-N8-C9 -124°; C7-N8-C9-O10 -13°; N8-C9-N11-N12 -6°; C7-C17-N18-N19 104°; hydrogen bond N8-H···N12 2.10 Å; hydrogen bond N18-H···O10 2.11 Å | 0.070 |
| 4 | C1-C2-C3-C4 -145°; C6-C7-N8-C9 -57°; C7-N8-C9-O10 11°; N8-C9-N11-N12 5°; C7-C17-N18-N19 80°; hydrogen bond N8-H···N12 2.09 Å | 0.124 |
| 5 | C1-C2-C3-C4 -26°; C6-C7-N8-C9 -122°; C7-N8-C9-O10 -15°; N8-C9-N11-N12 -6°; C7-C17-N18-N19 110°; hydrogen bond N8-H···N12 2.10 Å; hydrogen bond N18-H···O10 2.08 Å | 0.154 |

C=Cc1cc2c(c(NC)n1)C[C@@H]([Si](C)(C)C)CCC2

| conformer | shape | relative energy (eV) |
| --- | --- | --- |
| 1 | C1-C2-C3-C4 180°; C6-C7-N8-C9 170°; C11-C12-Si13-C14 59° | 0.000 |
| 2 | C1-C2-C3-C4 11°; C6-C7-N8-C9 -168°; C11-C12-Si13-C14 -177° | 0.069 |
| 3 | C1-C2-C3-C4 -179°; C6-C7-N8-C9 -171°; C11-C12-Si13-C14 54° | 0.101 |
| 4 | C1-C2-C3-C4 179°; C6-C7-N8-C9 72°; C11-C12-Si13-C14 -65° | 0.127 |

C=Cc1cc2c(cc1Br)N[C@@H](/C=N/O)[C@@H](NC)C2

| conformer | shape | relative energy (eV) |
| --- | --- | --- |
| 1 | C1-C2-C3-C4 24°; N10-C11-C12-N13 -115°; C12-N13-O14-H27 179°; C11-C15-N16-C17 -174° | 0.000 |
| 2 | C1-C2-C3-C4 22°; N10-C11-C12-N13 -6°; C12-N13-O14-H27 -179°; C11-C15-N16-C17 -179° | 0.006 |
| 3 | C1-C2-C3-C4 26°; N10-C11-C12-N13 -9°; C12-N13-O14-H27 -178°; C11-C15-N16-C17 -78° | 0.022 |
| 4 | C1-C2-C3-C4 26°; N10-C11-C12-N13 -9°; C12-N13-O14-H27 -178°; C11-C15-N16-C17 -176° | 0.051 |
| 5 | C1-C2-C3-C4 -25°; N10-C11-C12-N13 -9°; C12-N13-O14-H27 -178°; C11-C15-N16-C17 -177° | 0.051 |